Conformers (computed, isolated molecules, atoms numbered as in the SMILES, hydrogens last, machine-learned potential, ±0.4 kJ/mol)

C=C[C@@H](N/C=C/P(C)C)c1ccc(Cl)cc1

| conformer | shape | relative energy (kJ/mol) |
| --- | --- | --- |
| 1 | C1-C2-C3-N4 119°; C2-C3-N4-C5 -165°; C3-N4-C5-C6 -14°; C5-C6-P7-C8 126°; C2-C3-C10-C11 82° | 0.0 |
| 2 | C1-C2-C3-N4 -122°; C2-C3-N4-C5 -169°; C3-N4-C5-C6 6°; C5-C6-P7-C8 130°; C2-C3-C10-C11 85° | 1.6 |
| 3 | C1-C2-C3-N4 -4°; C2-C3-N4-C5 -83°; C3-N4-C5-C6 16°; C5-C6-P7-C8 129°; C2-C3-C10-C11 133° | 1.9 |
| 4 | C1-C2-C3-N4 131°; C2-C3-N4-C5 -80°; C3-N4-C5-C6 14°; C5-C6-P7-C8 -128°; C2-C3-C10-C11 -65° | 6.7 |
| 5 | C1-C2-C3-N4 122°; C2-C3-N4-C5 63°; C3-N4-C5-C6 16°; C5-C6-P7-C8 134°; C2-C3-C10-C11 27° | 8.8 |

C=C[C@@H](N/C=C/P(C)C)c1ccc(N)cc1

| conformer | shape | relative energy (kJ/mol) |
| --- | --- | --- |
| 1 | C1-C2-C3-N4 -5°; C2-C3-N4-C5 -83°; C3-N4-C5-C6 16°; C5-C6-P7-C8 -129°; C2-C3-C10-C11 -48° | 0.0 |
| 2 | C1-C2-C3-N4 122°; C2-C3-N4-C5 -61°; C3-N4-C5-C6 -152°; C5-C6-P7-C8 128°; C2-C3-C10-C11 101° | 7.5 |
| 3 | C1-C2-C3-N4 118°; C2-C3-N4-C5 -177°; C3-N4-C5-C6 154°; C5-C6-P7-C8 -128°; C2-C3-C10-C11 96° | 7.5 |

C=C[C@@H](N/C=C/S(C)(=O)=O)B(O)O

| conformer | shape | relative energy (kJ/mol) |
| --- | --- | --- |
| 1 | C1-C2-C3-N4 141°; C2-C3-N4-C5 -73°; C3-N4-C5-C6 9°; C5-C6-S7-C8 -108°; C2-C3-B11-O12 -141° | 0.0 |
| 2 | C1-C2-C3-N4 143°; C2-C3-N4-C5 -70°; C3-N4-C5-C6 7°; C5-C6-S7-C8 109°; C2-C3-B11-O12 38° | 1.0 |
| 3 | C1-C2-C3-N4 123°; C2-C3-N4-C5 -178°; C3-N4-C5-C6 -6°; C5-C6-S7-C8 107°; C2-C3-B11-O12 -80° | 17.3 |
| 4 | C1-C2-C3-N4 -26°; C2-C3-N4-C5 -176°; C3-N4-C5-C6 -8°; C5-C6-S7-C8 108°; C2-C3-B11-O12 90° | 19.7 |
| 5 | C1-C2-C3-N4 127°; C2-C3-N4-C5 174°; C3-N4-C5-C6 7°; C5-C6-S7-C8 -110°; C2-C3-B11-O12 104° | 22.9 |